## Acidities of N#CCCCS (calculated, gas phase, 298.15 K, ±0.018 eV)

ion formed	atom	deprotonation enthalpy (eV)
N#CCCC[S-]	S	14.876
N#C[CH-]CCS	C	15.969